Computed effects of one substituent (isolated molecules, 298.15 K, machine-learned potential, ±0.5 kcal/mol)

Bond dissociation enthalpy

substituent	molecule	product	bond dissociation enthalpy (kcal/mol)
carbamoyl	NC(=O)c1cccc(C(=O)CS)c1	NC(=O)c1[c]ccc(C(=O)CS)c1 + [H]	111.3
dimethylamino	CN(C)c1cccc(C(=O)CS)c1	CN(C)c1[c]ccc(C(=O)CS)c1 + [H]	111.4
tert-butyl	CC(C)(C)c1cccc(C(=O)CS)c1	CC(C)(C)c1[c]ccc(C(=O)CS)c1 + [H]	111.4
acetyl	CC(=O)c1cccc(C(=O)CS)c1	CC(=O)c1[c]ccc(C(=O)CS)c1 + [H]	112.1
cyclopropyl	O=C(CS)c1cccc(C2CC2)c1	O=C(CS)c1cc[c]c(C2CC2)c1 + [H]	112.4
benzyl	O=C(CS)c1cccc(Cc2ccccc2)c1	O=C(CS)c1cc[c]c(Cc2ccccc2)c1 + [H]	112.5
isopropyl	CC(C)c1cccc(C(=O)CS)c1	CC(C)c1[c]ccc(C(=O)CS)c1 + [H]	112.6
ethyl	CCc1cccc(C(=O)CS)c1	CCc1[c]ccc(C(=O)CS)c1 + [H]	112.7
methyl	Cc1cccc(C(=O)CS)c1	Cc1[c]ccc(C(=O)CS)c1 + [H]	112.7
phenyl	O=C(CS)c1cccc(-c2ccccc2)c1	O=C(CS)c1cc[c]c(-c2ccccc2)c1 + [H]	112.7
hydroxymethyl	O=C(CS)c1cccc(CO)c1	O=C(CS)c1cc[c]c(CO)c1 + [H]	112.8
H	O=C(CS)c1ccccc1	O=C(CS)c1cc[c]cc1 + [H]	112.8
aminomethyl	NCc1cccc(C(=O)CS)c1	NCc1[c]ccc(C(=O)CS)c1 + [H]	112.9
vinyl	C=Cc1cccc(C(=O)CS)c1	C=Cc1[c]ccc(C(=O)CS)c1 + [H]	113.1
mercapto	O=C(CS)c1cccc(S)c1	O=C(CS)c1cc[c]c(S)c1 + [H]	113.2
acetamido	CC(=O)Nc1cccc(C(=O)CS)c1	CC(=O)Nc1[c]ccc(C(=O)CS)c1 + [H]	113.3
amino	Nc1cccc(C(=O)CS)c1	Nc1[c]ccc(C(=O)CS)c1 + [H]	113.4
methylthio	CSc1cccc(C(=O)CS)c1	CSc1[c]ccc(C(=O)CS)c1 + [H]	113.4
methoxy	COc1cccc(C(=O)CS)c1	COc1[c]ccc(C(=O)CS)c1 + [H]	113.5
formyl	O=Cc1cccc(C(=O)CS)c1	O=Cc1[c]ccc(C(=O)CS)c1 + [H]	113.6
methoxycarbonyl	COC(=O)c1cccc(C(=O)CS)c1	COC(=O)c1[c]ccc(C(=O)CS)c1 + [H]	113.9
carboxy	O=C(O)c1cccc(C(=O)CS)c1	O=C(O)c1[c]ccc(C(=O)CS)c1 + [H]	114.1
hydroxy	O=C(CS)c1cccc(O)c1	O=C(CS)c1cc[c]c(O)c1 + [H]	114.1
ethynyl	C#Cc1cccc(C(=O)CS)c1	C#Cc1[c]ccc(C(=O)CS)c1 + [H]	114.1
bromo	O=C(CS)c1cccc(Br)c1	O=C(CS)c1cc[c]c(Br)c1 + [H]	114.2
trifluoromethyl	O=C(CS)c1cccc(C(F)(F)F)c1	O=C(CS)c1cc[c]c(C(F)(F)F)c1 + [H]	114.3
chloro	O=C(CS)c1cccc(Cl)c1	O=C(CS)c1cc[c]c(Cl)c1 + [H]	114.6
methylsulfonyl	CS(=O)(=O)c1cccc(C(=O)CS)c1	CS(=O)(=O)c1[c]ccc(C(=O)CS)c1 + [H]	114.7
cyano	N#Cc1cccc(C(=O)CS)c1	N#Cc1[c]ccc(C(=O)CS)c1 + [H]	114.7
acetoxy	CC(=O)Oc1cccc(C(=O)CS)c1	CC(=O)Oc1[c]ccc(C(=O)CS)c1 + [H]	114.9
fluoro	O=C(CS)c1cccc(F)c1	O=C(CS)c1cc[c]c(F)c1 + [H]	115.4
nitro	O=C(CS)c1cccc([N+](=O)[O-])c1	O=C(CS)c1cc[c]c([N+](=O)[O-])c1 + [H]	115.8

Hydrogenation of the C=O bond with [H][H]

substituent	molecule	product	reaction enthalpy (kcal/mol)
carboxy	O=C(O)C(=O)CF	O=C(O)C(O)CF	-23.5
H	O=CCF	OCCF	-21.2
fluoromethyl	O=C(CF)CF	OC(CF)CF	-21.1
methoxymethyl	COCC(=O)CF	COCC(O)CF	-20.6
oxiranyl	O=C(CF)C1CO1	OC(CF)C1CO1	-20.3
ethynyl	C#CC(=O)CF	C#CC(O)CF	-19.4
aminomethyl	NCC(=O)CF	NCC(O)CF	-18.2
benzyl	O=C(CF)Cc1ccccc1	OC(CF)Cc1ccccc1	-18.0
phenyl	O=C(CF)c1ccccc1	OC(CF)c1ccccc1	-17.6
hydroxymethyl	O=C(CO)CF	OCC(O)CF	-17.6
2-hydroxyethyl	O=C(CF)CCO	OCCC(O)CF	-16.9
ethyl	CCC(=O)CF	CCC(O)CF	-16.8
vinyl	C=CC(=O)CF	C=CC(O)CF	-16.6